Conformers, computed (isolated molecules, atoms numbered as in the SMILES, hydrogens last, machine-learned potential, ±0.1 kcal/mol)

C/N=C(\CCO)B(O)O

conformer: shape | energy above the lowest (kcal/mol)
- 1: N2-C3-C4-C5 -94°; C3-C4-C5-O6 -51°; C4-C5-O6-H17 -39°; N2-C3-B7-O8 179°; C3-B7-O8-H18 -179°; hydrogen bond O6-H···O8 2.23 Å; hydrogen bond O9-H···N2 2.20 Å | 0.00
- 2: N2-C3-C4-C5 -97°; C3-C4-C5-O6 -51°; C4-C5-O6-H17 -39°; N2-C3-B7-O8 1°; C3-B7-O8-H18 0°; hydrogen bond O6-H···O9 2.21 Å; hydrogen bond O8-H···N2 2.21 Å | 0.14
- 3: N2-C3-C4-C5 -103°; C3-C4-C5-O6 67°; C4-C5-O6-H17 -173°; N2-C3-B7-O8 1°; C3-B7-O8-H18 0°; hydrogen bond O8-H···N2 2.18 Å | 0.17
- 4: N2-C3-C4-C5 88°; C3-C4-C5-O6 178°; C4-C5-O6-H17 -66°; N2-C3-B7-O8 -178°; C3-B7-O8-H18 180°; hydrogen bond O9-H···N2 2.19 Å | 0.74

C/N=C(/CCO)C(F)(F)F

- 1: N2-C3-C4-C5 -7°; C3-C4-C5-O6 65°; C4-C5-O6-H18 -66°; N2-C3-C7-F8 66°; hydrogen bond O6-H···N2 2.15 Å | 0.00
- 2: N2-C3-C4-C5 66°; C3-C4-C5-O6 -67°; C4-C5-O6-H18 37°; N2-C3-C7-F8 -52°; hydrogen bond O6-H···N2 2.07 Å | 2.61
- 3: N2-C3-C4-C5 1°; C3-C4-C5-O6 -175°; C4-C5-O6-H18 -71°; N2-C3-C7-F8 -64° | 3.32
- 4: N2-C3-C4-C5 -83°; C3-C4-C5-O6 -62°; C4-C5-O6-H18 172°; N2-C3-C7-F8 -175° | 3.80
- 5: N2-C3-C4-C5 100°; C3-C4-C5-O6 -180°; C4-C5-O6-H18 -69°; N2-C3-C7-F8 178° | 3.95

C/N=C(\CCO)C(F)(F)F

- 1: N2-C3-C4-C5 -96°; C3-C4-C5-O6 64°; C4-C5-O6-H18 -172°; N2-C3-C7-F8 130° | 0.00
- 2: N2-C3-C4-C5 80°; C3-C4-C5-O6 -177°; C4-C5-O6-H18 -174°; N2-C3-C7-F8 117° | 0.12
- 3: N2-C3-C4-C5 88°; C3-C4-C5-O6 -62°; C4-C5-O6-H18 -73°; N2-C3-C7-F8 114° | 0.78
- 4: N2-C3-C4-C5 85°; C3-C4-C5-O6 83°; C4-C5-O6-H18 -60°; N2-C3-C7-F8 124° | 1.39
- 5: N2-C3-C4-C5 90°; C3-C4-C5-O6 65°; C4-C5-O6-H18 -171°; N2-C3-C7-F8 165° | 3.01

C/N=C(/CCO)C(N)=O

- 1: N2-C3-C4-C5 73°; C3-C4-C5-O6 66°; C4-C5-O6-H17 -170°; N2-C3-C7-N8 -127°; C3-C7-N8-H18 2°; hydrogen bond N8-H···O6 1.99 Å | 0.00
- 2: N2-C3-C4-C5 4°; C3-C4-C5-O6 -62°; C4-C5-O6-H17 66°; N2-C3-C7-N8 78°; C3-C7-N8-H18 -2°; hydrogen bond O6-H···N2 2.13 Å | 0.05
- 3: N2-C3-C4-C5 124°; C3-C4-C5-O6 -47°; C4-C5-O6-H17 -55°; N2-C3-C7-N8 -91°; C3-C7-N8-H18 -14°; hydrogen bond N8-H···O6 2.18 Å | 0.37
- 4: N2-C3-C4-C5 96°; C3-C4-C5-O6 74°; C4-C5-O6-H17 -57°; N2-C3-C7-N8 77°; C3-C7-N8-H18 179°; hydrogen bond O6-H···O9 1.93 Å | 0.81
- 5: N2-C3-C4-C5 -133°; C3-C4-C5-O6 54°; C4-C5-O6-H17 165°; N2-C3-C7-N8 93°; C3-C7-N8-H18 15°; hydrogen bond N8-H···O6 2.22 Å | 1.71

C/N=C(\CCO)C(N)=O

- 1: N2-C3-C4-C5 94°; C3-C4-C5-O6 54°; C4-C5-O6-H17 24°; N2-C3-C7-N8 8°; C3-C7-N8-H18 -175°; hydrogen bond O6-H···O9 1.97 Å | 0.00
- 2: N2-C3-C4-C5 -99°; C3-C4-C5-O6 -81°; C4-C5-O6-H17 28°; N2-C3-C7-N8 -12°; C3-C7-N8-H18 8°; hydrogen bond O6-H···O9 1.85 Å | 0.12
- 3: N2-C3-C4-C5 102°; C3-C4-C5-O6 -65°; C4-C5-O6-H17 172°; N2-C3-C7-N8 -2°; C3-C7-N8-H18 179° | 0.92
- 4: N2-C3-C4-C5 -93°; C3-C4-C5-O6 -178°; C4-C5-O6-H17 70°; N2-C3-C7-N8 -4°; C3-C7-N8-H18 178° | 1.72
- 5: N2-C3-C4-C5 102°; C3-C4-C5-O6 -65°; C4-C5-O6-H17 -79°; N2-C3-C7-N8 -2°; C3-C7-N8-H18 -180° | 2.18

C/N=C(/CCO)CB(O)O

- 1: N2-C3-C4-C5 -52°; C3-C4-C5-O6 -65°; C4-C5-O6-H18 -82°; N2-C3-C7-B8 84°; C3-C7-B8-O9 15°; hydrogen bond O9-H···O6 1.85 Å | 0.00
- 2: N2-C3-C4-C5 -52°; C3-C4-C5-O6 -64°; C4-C5-O6-H18 -82°; N2-C3-C7-B8 84°; C3-C7-B8-O9 16°; hydrogen bond O9-H···O6 1.86 Å | 2.71
- 3: N2-C3-C4-C5 91°; C3-C4-C5-O6 64°; C4-C5-O6-H18 -177°; N2-C3-C7-B8 84°; C3-C7-B8-O9 168° | 3.52